Calculated bond lengths and angles (gas phase, atoms numbered as in the SMILES, hydrogens last):

**N#CC/C=C\[C@H](C=O)C(F)F**

| bond | length (Å) |
| --- | --- |
| N1#C2 | 1.156 |
| C2-C3 | 1.466 |
| C3-C4 | 1.506 |
| C4=C5 | 1.333 |
| C5-C6 | 1.509 |
| C6-C7 | 1.522 |
| C7=O8 | 1.205 |
| C6-C9 | 1.512 |
| C9-F10 | 1.356 |
| C9-F11 | 1.361 |

| angle | value (degrees) |
| --- | --- |
| N1-C2-C3 | 178.5 |
| C2-C3-C4 | 110.9 |
| C3-C4-C5 | 125.3 |
| C4-C5-C6 | 124.6 |
| C5-C6-C7 | 109.2 |
| C5-C6-C9 | 110.8 |
| C7-C6-C9 | 111.0 |
| C6-C7-O8 | 121.9 |
| C6-C9-F10 | 109.5 |
| C6-C9-F11 | 110.1 |
| F10-C9-F11 | 107.0 |

**N#CC/C=C\[C@H](C=O)C1CCC1**

| bond | length (Å) |
| --- | --- |
| N1#C2 | 1.156 |
| C2-C3 | 1.466 |
| C3-C4 | 1.505 |
| C4=C5 | 1.334 |
| C5-C6 | 1.510 |
| C6-C7 | 1.511 |
| C7=O8 | 1.207 |
| C6-C9 | 1.518 |
| C9-C10 | 1.546 |
| C10-C11 | 1.545 |
| C11-C12 | 1.545 |
| C12-C9 | 1.545 |

| angle | value (degrees) |
| --- | --- |
| N1-C2-C3 | 178.7 |
| C2-C3-C4 | 111.1 |
| C3-C4-C5 | 124.8 |
| C4-C5-C6 | 125.2 |
| C5-C6-C7 | 108.3 |
| C5-C6-C9 | 111.0 |
| C7-C6-C9 | 110.5 |
| C6-C7-O8 | 124.1 |
| C6-C9-C10 | 118.2 |
| C6-C9-C12 | 119.0 |
| C10-C9-C12 | 88.3 |
| C9-C10-C11 | 88.1 |
| C10-C11-C12 | 88.3 |
| C11-C12-C9 | 88.1 |

**N#CC/C=C/[C@H](C=O)c1ccc(Cl)cc1**

| bond | length (Å) |
| --- | --- |
| N1#C2 | 1.156 |
| C2-C3 | 1.462 |
| C3-C4 | 1.505 |
| C4=C5 | 1.330 |
| C5-C6 | 1.503 |
| C6-C7 | 1.520 |
| C7=O8 | 1.204 |
| C6-C9 | 1.510 |
| C9:C10 | 1.392 |
| C10:C11 | 1.390 |
| C11:C12 | 1.388 |
| C12-Cl13 | 1.730 |
| C12:C14 | 1.389 |
| C14:C15 | 1.389 |
| C15:C9 | 1.396 |

| angle | value (degrees) |
| --- | --- |
| N1-C2-C3 | 178.9 |
| C2-C3-C4 | 113.5 |
| C3-C4-C5 | 124.7 |
| C4-C5-C6 | 124.8 |
| C5-C6-C7 | 111.4 |
| C5-C6-C9 | 115.0 |
| C7-C6-C9 | 109.0 |
| C6-C7-O8 | 124.5 |
| C6-C9-C10 | 120.9 |
| C6-C9-C15 | 120.3 |
| C10-C9-C15 | 118.8 |
| C9-C10-C11 | 121.0 |
| C10-C11-C12 | 119.1 |
| C11-C12-Cl13 | 119.5 |

**N#CC/C=C\[C@H](C=O)c1ccc(Cl)cc1**

| bond | length (Å) |
| --- | --- |
| N1#C2 | 1.156 |
| C2-C3 | 1.464 |
| C3-C4 | 1.512 |
| C4=C5 | 1.334 |
| C5-C6 | 1.503 |
| C6-C7 | 1.521 |
| C7=O8 | 1.205 |
| C6-C9 | 1.517 |
| C9:C10 | 1.396 |
| C10:C11 | 1.388 |
| C11:C12 | 1.390 |
| C12-Cl13 | 1.730 |
| C12:C14 | 1.387 |
| C14:C15 | 1.391 |
| C15:C9 | 1.393 |

| angle | value (degrees) |
| --- | --- |
| N1-C2-C3 | 178.1 |
| C2-C3-C4 | 112.7 |
| C3-C4-C5 | 125.5 |
| C4-C5-C6 | 125.6 |
| C5-C6-C7 | 111.6 |
| C5-C6-C9 | 114.5 |
| C7-C6-C9 | 107.1 |
| C6-C7-O8 | 124.8 |
| C6-C9-C10 | 119.9 |
| C6-C9-C15 | 121.1 |
| C10-C9-C15 | 119.0 |
| C9-C10-C11 | 120.9 |
| C10-C11-C12 | 119.1 |
| C11-C12-Cl13 | 119.4 |

**N#CC/C=C\[C@H](C=O)c1ccc(N)cc1**

| bond | length (Å) |
| --- | --- |
| N1#C2 | 1.156 |
| C2-C3 | 1.464 |
| C3-C4 | 1.512 |
| C4=C5 | 1.334 |
| C5-C6 | 1.503 |
| C6-C7 | 1.518 |
| C7=O8 | 1.206 |
| C6-C9 | 1.518 |
| C9:C10 | 1.396 |
| C10:C11 | 1.386 |
| C11:C12 | 1.398 |
| C12-N13 | 1.394 |
| C12:C14 | 1.395 |
| C14:C15 | 1.390 |
| C15:C9 | 1.393 |

| angle | value (degrees) |
| --- | --- |
| N1-C2-C3 | 178.3 |
| C2-C3-C4 | 112.6 |
| C3-C4-C5 | 125.2 |
| C4-C5-C6 | 125.5 |
| C5-C6-C7 | 111.6 |
| C5-C6-C9 | 114.4 |
| C7-C6-C9 | 107.1 |
| C6-C7-O8 | 125.0 |
| C6-C9-C10 | 120.2 |
| C6-C9-C15 | 121.5 |
| C10-C9-C15 | 118.3 |
| C9-C10-C11 | 121.0 |
| C10-C11-C12 | 120.5 |
| C11-C12-N13 | 120.5 |

**N#CC/C=C/[C@H](F)C=O**

| bond | length (Å) |
| --- | --- |
| N1#C2 | 1.156 |
| C2-C3 | 1.461 |
| C3-C4 | 1.504 |
| C4=C5 | 1.329 |
| C5-C6 | 1.495 |
| C6-F7 | 1.382 |
| C6-C8 | 1.520 |
| C8=O9 | 1.202 |

| angle | value (degrees) |
| --- | --- |
| N1-C2-C3 | 178.7 |
| C2-C3-C4 | 113.3 |
| C3-C4-C5 | 124.7 |
| C4-C5-C6 | 123.0 |
| C5-C6-F7 | 111.1 |
| C5-C6-C8 | 109.7 |
| F7-C6-C8 | 108.0 |
| C6-C8-O9 | 122.5 |